# Bond lengths and angles, computed (isolated molecules, atoms numbered as in the SMILES, hydrogens last)

## CC(C)(C)[C@@H]1C(=O)NC(=O)[C@H]1[SiH3]

bond      length (Å)
C1-C2     1.529
C2-C3     1.527
C2-C4     1.529
C2-C5     1.551
C5-C6     1.527
C6=O7     1.206
C6-N8     1.382
N8-C9     1.383
C9=O10    1.206
C9-C11    1.508
C11-Si12  1.886
C11-C5    1.544

angle      value (degrees)
C1-C2-C3   109.5
C1-C2-C4   108.1
C1-C2-C5   109.7
C3-C2-C4   109.9
C3-C2-C5   110.7
C4-C2-C5   108.9
C2-C5-C6   112.4
C2-C5-C11  115.0
C6-C5-C11  103.7
C5-C6-O7   128.0
C5-C6-N8   107.8
O7-C6-N8   124.2
C6-N8-C9   114.7
N8-C9-O10  124.9

## C#C[C@@H]1CCO1

bond   length (Å)
C1#C2  1.205
C2-C3  1.455
C3-C4  1.541
C4-C5  1.532
C5-O6  1.446
O6-C3  1.446

angle     value (degrees)
C1-C2-C3  178.9
C2-C3-C4  117.4
C2-C3-O6  113.3
C4-C3-O6  91.2
C3-C4-C5  84.8
C4-C5-O6  91.6
C5-O6-C3  91.5

## CC[C@@H]1OCS[C@@H]2C[C@H](CC(=O)c3ncccn3)[C@@]12C(N)=O

bond     length (Å)
C1-C2    1.522
C2-C3    1.514
C3-O4    1.450
O4-C5    1.411
C5-S6    1.831
S6-C7    1.794
C7-C8    1.530
C8-C9    1.560
C9-C10   1.512
C10-C11  1.504
C11=O12  1.210
C11-C13  1.515
C13:N14  1.334
N14:C15  1.334
C15:C16  1.385
C16:C17  1.389
C17:N18  1.331
C9-C19   1.572
C19-C20  1.537
C20-N21  1.354
C20=O22  1.223
C19-C3   1.530
C19-C7   1.551
N18:C13  1.334

angle       value (degrees)
C1-C2-C3    112.1
C2-C3-O4    107.4
C2-C3-C19   118.3
O4-C3-C19   107.9
C3-O4-C5    116.5
O4-C5-S6    115.3
C5-S6-C7    88.2
S6-C7-C8    133.3
S6-C7-C19   114.7
C8-C7-C19   90.0
C7-C8-C9    84.9
C8-C9-C10   119.1
C8-C9-C19   88.2
C10-C9-C19  123.9

## O=[N+]([O-])c1ccc([C@@H](O)/C=C\C(F)(F)F)cc1

bond     length (Å)
O1=N2    1.222
N2-O3    1.222
N2-C4    1.468
C4:C5    1.387
C5:C6    1.386
C6:C7    1.396
C7-C8    1.510
C8-O9    1.419
C8-C10   1.505
C10=C11  1.332
C11-C12  1.498
C12-F13  1.333
C12-F14  1.343
C12-F15  1.343
C7:C16   1.392
C16:C17  1.390
C17:C4   1.384

angle      value (degrees)
O1-N2-O3   124.8
O1-N2-C4   117.6
O3-N2-C4   117.6
N2-C4-C5   118.8
N2-C4-C17  118.9
C5-C4-C17  122.4
C4-C5-C6   118.3
C5-C6-C7   120.6
C6-C7-C8   118.8
C6-C7-C16  119.9
C8-C7-C16  121.2
C7-C8-O9   108.5
C7-C8-C10  109.6
O9-C8-C10  109.4

## C=C(CCl)CO/C=C/F

bond    length (Å)
C1=C2   1.333
C2-C3   1.493
C3-Cl4  1.797
C2-C5   1.495
C5-O6   1.422
O6-C7   1.355
C7=C8   1.331
C8-F9   1.349

angle      value (degrees)
C1-C2-C3   121.5
C1-C2-C5   121.7
C3-C2-C5   116.8
C2-C3-Cl4  110.8
C2-C5-O6   107.9
C5-O6-C7   115.3
O6-C7-C8   126.6
C7-C8-F9   118.7

## NCCC=C=CCO

bond   length (Å)
N1-C2  1.474
C2-C3  1.522
C3-C4  1.514
C4=C5  1.310
C5=C6  1.309
C6-C7  1.509
C7-O8  1.413

angle     value (degrees)
N1-C2-C3  113.5
C2-C3-C4  112.4
C3-C4-C5  121.8
C4-C5-C6  171.5
C5-C6-C7  121.8
C6-C7-O8  110.8